## Conformers, calculated (gas phase, atoms numbered as in the SMILES, hydrogens last, machine-learned potential, ±0.004 eV)

### C[C@@H](c1ncc[nH]1)[C@@H](CBr)C(=O)N[C@H]1CCCN1

conformer	shape	ΔE (eV)
1	C1-C2-C3-N4 -97°; C1-C2-C8-C9 -172°; C2-C8-C9-Br10 -65°; C2-C8-C11-O12 -64°; C8-C11-N13-C14 180°; hydrogen bond N7-H···O12 1.89 Å	0.000
2	C1-C2-C3-N4 -112°; C1-C2-C8-C9 -172°; C2-C8-C9-Br10 -163°; C2-C8-C11-O12 -41°; C8-C11-N13-C14 169°; hydrogen bond N7-H···O12 1.93 Å	0.070
3	C1-C2-C3-N4 -97°; C1-C2-C8-C9 -171°; C2-C8-C9-Br10 -65°; C2-C8-C11-O12 -66°; C8-C11-N13-C14 -178°; hydrogen bond N7-H···O12 1.88 Å	0.087
4	C1-C2-C3-N4 -126°; C1-C2-C8-C9 50°; C2-C8-C9-Br10 59°; C2-C8-C11-O12 175°; C8-C11-N13-C14 177°; hydrogen bond N13-H···N4 2.15 Å	0.113
5	C1-C2-C3-N4 27°; C1-C2-C8-C9 48°; C2-C8-C9-Br10 61°; C2-C8-C11-O12 -25°; C8-C11-N13-C14 -180°; hydrogen bond N7-H···O12 2.13 Å	0.128

### C[C@@H](c1ncc[nH]1)[C@H](CBr)C(=O)N[C@@H]1CCCN1

conformer	shape	ΔE (eV)
1	C1-C2-C3-N4 6°; C1-C2-C8-C9 -87°; C2-C8-C9-Br10 169°; C2-C8-C11-O12 52°; C8-C11-N13-C14 -173°; hydrogen bond N7-H···O12 1.93 Å	0.000
2	C1-C2-C3-N4 100°; C1-C2-C8-C9 84°; C2-C8-C9-Br10 67°; C2-C8-C11-O12 109°; C8-C11-N13-C14 178°; hydrogen bond N13-H···N4 1.98 Å	0.017
3	C1-C2-C3-N4 20°; C1-C2-C8-C9 -79°; C2-C8-C9-Br10 153°; C2-C8-C11-O12 8°; C8-C11-N13-C14 -176°; hydrogen bond N7-H···O12 2.03 Å	0.039
4	C1-C2-C3-N4 22°; C1-C2-C8-C9 -75°; C2-C8-C9-Br10 -87°; C2-C8-C11-O12 9°; C8-C11-N13-C14 -169°; hydrogen bond N7-H···O12 2.06 Å	0.045
5	C1-C2-C3-N4 176°; C1-C2-C8-C9 53°; C2-C8-C9-Br10 58°; C2-C8-C11-O12 84°; C8-C11-N13-C14 172°	0.050